Geometry (calculated, gas phase, Å, at the energy minimum)

29
C10H12N2O4S
N 2.617 0.228 -3.567
C -0.700 -0.504 -0.064
C -2.132 -0.155 0.260
C 0.205 1.606 1.825
O -2.758 0.410 -0.794
C 0.072 -0.874 1.168
H -0.254 -1.786 1.652
O 0.334 2.111 0.730
H -1.598 -0.344 -2.816
C -0.714 -0.975 -2.809
C 1.513 -0.519 1.266
H -3.664 0.586 -0.510
H 1.155 0.450 4.203
N 2.128 1.306 -3.159
H 2.187 -1.211 1.748
S -0.641 -1.892 -1.241
H -0.237 0.355 -0.546
H 0.696 -1.197 3.779
C 0.808 1.137 -2.808
H 0.209 1.943 -2.428
H -0.184 2.205 2.667
C 0.505 -0.166 -3.035
H -0.813 -1.735 -3.582
O -2.673 -0.339 1.318
H 1.927 0.065 0.455
H -0.553 0.022 4.014
C 0.521 0.196 2.158
C 0.450 -0.148 3.624
O 1.594 -0.774 -3.506

Structure: C[C@@]1(C=O)C[C@@H]1[C@@H](SCc1cnno1)C(=O)O